Proton affinities (calculated, isolated molecules, 298.15 K, machine-learned potential, ±0.5 kcal/mol)

C=CC1C=C(COC)C1

ion formed: atom | proton affinity (kcal/mol)
- C=CC1C=C(C[OH+]C)C1: O | 196.2

C=CC1C=C(c2ccc(OC)cc2)C1

- C=CC1C=C(c2ccc([OH+]C)cc2)C1: O | 189.1

C=CCC1=CC(CN)C1

- C=CCC1=CC(C[NH3+])C1: N | 224.8